Isomers (calculated, gas phase, 298.15 K, ±0.9 kJ/mol):

**C9H17NO**

isomer: enthalpy above the lowest of these (kJ/mol)
- CO[C@H]1C[C@H](C)[C@@H]2CCN[C@@H]21: 0.0
- CO[C@H]1C[C@@H](C)[C@H]2CCN[C@H]21: 2.2
- CO[C@H]1C[C@H](C)[C@H]2CCN[C@@H]21: 40.5
- CO[C@H]1C[C@@H](C)[C@H]2CCN[C@@H]21: 45.8

**C7H11NO2S**

- NC(=O)[C@H]1C[C@H](S)CCC1=O: 0.0
- NC(=O)[C@H]1C[C@@H](S)CCC1=O: 1.8

**C12H26SSi**

- CS[C@H]1CCCCCC[C@H]1[Si](C)(C)C: 0.0
- CS[C@H]1CCCCCC[C@@H]1[Si](C)(C)C: 6.7